# Computed geometry (gas phase, Å, at the energy minimum)

## O=C(O)c1nnc(CCCn2ncc3ccncc32)[nH]1, C12H12N6O2

Rotational constants (GHz): 0.506, 0.382, 0.315

32
C12H12N6O2
H 1.34 -2.59 1.84
N -2.17 -1.91 -0.84
C 1.04 0.84 2.44
C 0.89 -0.67 2.71
H -2.86 -1.49 -2.74
C 0.08 -1.37 -0.38
C 0.07 1.32 1.42
H -2.80 2.31 -1.43
C 0.28 -0.89 -1.68
O -2.25 2.54 -2.19
H 0.86 1.38 3.37
C -0.80 -0.93 -2.57
H 2.66 -1.43 1.73
H 2.06 1.07 2.12
N 2.19 -0.64 -0.50
H -0.17 -0.90 2.76
C 1.63 -0.46 -1.69
N 1.25 -1.20 0.29
N -1.79 1.74 0.40
C -0.97 2.41 -1.82
C -0.81 2.00 -0.41
N 0.38 1.77 0.19
H 1.29 1.79 -0.26
N -1.24 1.30 1.58
H -1.35 -2.25 1.02
O -0.04 2.60 -2.56
C 1.58 -1.54 1.67
C -1.99 -1.44 -2.10
C -1.17 -1.88 0.02
H 2.20 -0.01 -2.49
H 1.32 -0.91 3.67
H -0.72 -0.56 -3.59

## O=C(O)c1nnc(Cc2cc(C(=O)[C@@H]3CCSC3)n[nH]2)o1, C12H12N4O4S

Rotational constants (GHz): 0.981, 0.083, 0.079

33
C12H12N4O4S
N 1.70 -1.34 -2.66
H -2.91 -0.44 1.86
O 3.84 -0.81 -2.57
N 0.20 -0.90 -0.35
H -2.72 2.59 2.02
H -5.04 2.61 1.33
H -2.69 1.62 0.54
C -4.60 1.64 1.57
C 2.72 -0.89 -0.41
H -2.93 1.28 4.38
N -0.84 -0.56 0.40
O 3.98 -1.20 -6.11
H -4.98 0.90 0.86
H -3.50 -0.39 4.20
C 1.39 -0.59 0.21
C 1.11 -0.02 1.43
H 4.70 -1.08 -6.74
C -2.64 0.47 2.40
C -3.08 1.67 1.55
C -3.41 0.57 3.70
O -0.61 0.94 3.60
C 2.69 -1.01 -1.89
H 1.79 0.35 2.17
H 3.11 -1.83 -0.01
O 5.60 -0.54 -4.69
C 4.48 -0.89 -4.91
C -0.30 -0.03 1.50
H 0.07 -1.27 -1.28
C -1.14 0.49 2.60
N 2.21 -1.35 -3.96
C 3.45 -1.04 -3.85
S -5.08 1.16 3.26
H 3.43 -0.12 -0.14

## O=C(O)c1nnc(O)c(OCSB(O)O)n1, C5H6BN3O6S

Rotational constants (GHz): 0.563, 0.486, 0.290

22
C5H6BN3O6S
O 0.73 0.16 2.73
H -0.07 0.69 2.84
B 0.44 -1.07 2.27
H 0.48 -0.41 -4.26
O 1.98 -0.55 -0.95
O -1.68 1.48 1.77
S 1.71 -2.00 1.31
O 0.99 -0.50 -3.45
H -0.87 -2.50 2.09
C 0.77 -0.06 -1.13
H 3.52 -0.83 0.29
N -1.68 0.91 -1.68
H 2.28 0.29 0.93
C 0.24 -0.04 -2.46
N 0.05 0.39 -0.14
N -0.95 0.43 -2.71
C -2.03 1.43 0.62
C -1.16 0.87 -0.48
O -0.75 -1.67 2.54
O -3.21 1.87 0.21
C 2.47 -0.64 0.41
H -3.25 1.72 -0.75